Enthalpies of isomers, calculated (gas phase, 298.15 K, ±0.4 kcal/mol)

C4H4BrNO3S

isomer	ΔH relative to the lowest isomer listed (kcal/mol)
NS(=O)(=O)c1coc(Br)c1	0.0
CS(=O)(=O)c1coc(Br)n1	5.4
CS(=O)(=O)c1nc(Br)co1	7.2
CS(=O)(=O)c1cc(Br)on1	27.7
CS(=O)(=O)c1cc(Br)no1	30.5

C14H19F2NO

isomer	ΔH relative to the lowest isomer listed (kcal/mol)
C#C[C@@]1(NC(C)=O)C[C@@H]2CCC[C@H]2C[C@H]1C(F)F	0.0
C#C[C@@]1(NC(C)=O)C[C@@H]2CCC[C@@H]2C[C@@H]1C(F)F	2.3
C#C[C@@]1(NC(C)=O)C[C@@H]2CCC[C@H]2C[C@@H]1C(F)F	2.4